Computed acidities (gas phase, 298.15 K, machine-learned potential, ±0.02 eV):

**CC(C)C1CCN(N(C)C)C(=O)C1**

ion formed,atom,deprotonation enthalpy (eV)
CC(C)C1[CH-]C(=O)N(N(C)C)CC1,C,16.107

**CC(C)C1CCN(O)C(=O)C1**

ion formed,atom,deprotonation enthalpy (eV)
CC(C)C1CCN([O-])C(=O)C1,O,15.708
CC(C)C1[CH-]C(=O)N(O)CC1,C,15.795

**CC(C)C1CCN([N+](=O)[O-])C(=O)C1**

ion formed,atom,deprotonation enthalpy (eV)
CC(C)C1[CH-]C(=O)N([N+](=O)[O-])CC1,C,15.343

**CC(C)C1CCNC(=O)C1**

ion formed,atom,deprotonation enthalpy (eV)
CC(C)C1CC[N-]C(=O)C1,N,15.834
CC(C)C1[CH-]C(=O)NCC1,C,16.219

**CC(C)N1CCC(C#N)CC1=O**

ion formed,atom,deprotonation enthalpy (eV)
CC(C)N1CCC(C#N)[CH-]C1=O,C,15.718
CC(C)N1CC[C-](C#N)CC1=O,C,15.854